**Calculated conformers of C1=C([C@H]2CO2)[C@@H]1[C@H]1CO1 (isolated molecules, atoms numbered as in the SMILES, hydrogens last, from a machine-learned potential, ±0.4 kJ/mol)**

conformer: shape | energy above the lowest (kJ/mol)
1: C1-C2-C3-C4 150°; C2-C6-C7-C8 128° | 0.0
2: C1-C2-C3-C4 -67°; C2-C6-C7-C8 126° | 5.0
3: C1-C2-C3-C4 17°; C2-C6-C7-C8 128° | 10.3